# Calculated deprotonation enthalpies (gas phase, 298.15 K, ±0.5 kcal/mol)

## CC(C)(C)C(=O)CC(=O)CO

ion formed	atom	deprotonation enthalpy (kcal/mol)
CC(C)(C)C(=O)[CH-]C(=O)CO	C	331.8
CC(C)(C)C(=O)CC(=O)[CH-]O	C	351.7

## CC(C)(C)C(=O)CC(=O)[N+](=O)[O-]

ion formed	atom	deprotonation enthalpy (kcal/mol)
CC(C)(C)C(=O)[CH-]C(=O)[N+](=O)[O-]	C	324.5

## CC(C)(C)C(=O)CC(=O)c1ccc(C#N)cc1

ion formed	atom	deprotonation enthalpy (kcal/mol)
CC(C)(C)C(=O)[CH-]C(=O)c1ccc(C#N)cc1	C	329.7

## CC(C)C(=O)CC(=O)C(C)C

ion formed	atom	deprotonation enthalpy (kcal/mol)
CC(C)C(=O)[CH-]C(=O)C(C)C	C	338.6
C[C-](C)C(=O)CC(=O)C(C)C	C	358.1

## CC(C)C(=O)CC(=O)CO

ion formed	atom	deprotonation enthalpy (kcal/mol)
CC(C)C(=O)[CH-]C(=O)CO	C	331.5
C[C-](C)C(=O)CC(=O)CO	C	347.4
CC(C)C(=O)CC(=O)[CH-]O	C	351.2
CC(C)C(=O)CC(=O)C[O-]	O	366.8

## CC(C)C(=O)CC(=O)c1ccc(Cl)cc1

ion formed	atom	deprotonation enthalpy (kcal/mol)
CC(C)C(=O)[CH-]C(=O)c1ccc(Cl)cc1	C	333.2
C[C-](C)C(=O)CC(=O)c1ccc(Cl)cc1	C	353.0

## CC(C)C(=O)CC=O

ion formed	atom	deprotonation enthalpy (kcal/mol)
CC(C)C(=O)[CH-]C=O	C	336.8
C[C-](C)C(=O)CC=O	C	358.2

## CCC(=O)CC(=O)C(F)F

ion formed	atom	deprotonation enthalpy (kcal/mol)
CCC(=O)[CH-]C(=O)C(F)F	C	329.9
C[CH-]C(=O)CC(=O)C(F)F	C	351.3
CCC(=O)CC(=O)[C-](F)F	C	357.7

## CCC(=O)CC(=O)OC(C)=O

ion formed	atom	deprotonation enthalpy (kcal/mol)
CCC(=O)[CH-]C(=O)OC(C)=O	C	330.1
[CH2-]C(=O)OC(=O)CC(=O)CC	C	348.6
C[CH-]C(=O)CC(=O)OC(C)=O	C	350.7

## CCC(=O)CC(N)=O

ion formed	atom	deprotonation enthalpy (kcal/mol)
CCC(=O)[CH-]C(N)=O	C	341.0
C[CH-]C(=O)CC(N)=O	C	351.8
CCC(=O)CC([NH-])=O	N	354.3

## CN(C)C(=O)CC(=O)CCl

ion formed	atom	deprotonation enthalpy (kcal/mol)
CN(C)C(=O)[CH-]C(=O)CCl	C	341.1
CN(C)C(=O)CC(=O)[CH-]Cl	C	349.8

## CN(C)C(=O)CC(N)=O

ion formed	atom	deprotonation enthalpy (kcal/mol)
CN(C)C(=O)[CH-]C(N)=O	C	349.5
CN(C)C(=O)CC([NH-])=O	N	355.2